Conformers, computed (isolated molecules, atoms numbered as in the SMILES, hydrogens last, ±0.004 eV)

COO/C=C\CC(=O)O

conformer  shape                                                                                        relative energy (eV)
1          C1-O2-O3-C4 96°; O2-O3-C4-C5 -149°; C4-C5-C6-C7 144°; C5-C6-C7-O8 8°; C6-C7-O9-H17 -179°     0.000
2          C1-O2-O3-C4 144°; O2-O3-C4-C5 150°; C4-C5-C6-C7 -152°; C5-C6-C7-O8 -11°; C6-C7-O9-H17 178°   0.005
3          C1-O2-O3-C4 96°; O2-O3-C4-C5 -141°; C4-C5-C6-C7 120°; C5-C6-C7-O8 88°; C6-C7-O9-H17 177°     0.036
4          C1-O2-O3-C4 175°; O2-O3-C4-C5 153°; C4-C5-C6-C7 -134°; C5-C6-C7-O8 131°; C6-C7-O9-H17 -179°  0.048
5          C1-O2-O3-C4 98°; O2-O3-C4-C5 -148°; C4-C5-C6-C7 -109°; C5-C6-C7-O8 132°; C6-C7-O9-H17 -179°  0.055

17
COO/C=C\CC(=O)O conformer 1, 0.000 eV
C 0.492 2.871 0.063
O -0.369 2.593 1.152
O -0.974 1.303 0.858
C -0.228 0.353 1.508
C -0.101 -0.871 1.002
C -0.666 -1.286 -0.316
C 0.226 -2.261 -1.035
O 1.208 -2.789 -0.586
O -0.225 -2.506 -2.283
H 0.939 3.833 0.306
H -0.071 2.945 -0.866
H 1.271 2.112 -0.023
H 0.177 0.668 2.458
H 0.421 -1.611 1.591
H -1.637 -1.777 -0.202
H -0.844 -0.426 -0.960
H 0.382 -3.151 -2.667

17
COO/C=C\CC(=O)O conformer 2, 0.005 eV
C -1.698 -1.520 2.749
O -1.464 -0.275 2.123
O -0.756 -0.618 0.891
C -1.196 0.258 -0.062
C -0.394 0.619 -1.060
C 1.031 0.188 -1.162
C 1.878 1.184 -1.907
O 1.477 2.128 -2.534
O 3.188 0.878 -1.810
H -2.193 -1.266 3.683
H -0.759 -2.031 2.955
H -2.344 -2.149 2.138
H -2.226 0.566 0.044
H -0.801 1.239 -1.845
H 1.465 0.019 -0.177
H 1.132 -0.762 -1.696
H 3.658 1.542 -2.330

17
COO/C=C\CC(=O)O conformer 3, 0.036 eV
C -0.381 -0.049 2.530
O 0.522 -1.128 2.350
O 0.362 -1.543 0.962
C 1.339 -0.905 0.247
C 1.093 -0.428 -0.972
C -0.260 -0.431 -1.624
C -0.661 0.989 -1.930
O -0.401 1.586 -2.940
O -1.332 1.554 -0.903
H -1.407 -0.377 2.376
H -0.144 0.776 1.857
H -0.235 0.257 3.564
H 2.309 -0.880 0.722
H 1.925 -0.027 -1.533
H -0.226 -0.968 -2.569
H -0.993 -0.889 -0.967
H -1.511 2.465 -1.169

17
COO/C=C\CC(=O)O conformer 4, 0.048 eV
C -2.949 -0.296 1.832
O -1.771 -1.039 1.595
O -0.818 -0.033 1.117
C 0.375 -0.683 0.993
C 1.290 -0.266 0.121
C 1.067 0.865 -0.837
C 1.515 0.546 -2.238
O 0.867 0.718 -3.235
O 2.774 0.056 -2.267
H -3.665 -1.032 2.189
H -2.782 0.466 2.592
H -3.310 0.159 0.911
H 0.521 -1.499 1.686
H 2.254 -0.751 0.137
H 1.636 1.744 -0.520
H 0.018 1.142 -0.878
H 2.980 -0.097 -3.197

CNCN(C)[C@@H]1CC[C@H]2CCNC[C@H]2C1

conformer  shape                                                                                                                                                      relative energy (eV)
1          C1-N2-C3-N4 178°; N2-C3-N4-C5 73°; C3-N4-C6-C7 74°; N4 on C6 equatorial; C10 on C9 equatorial; C13 on C14 axial; C8 on C9 axial; C15 on C14 equatorial     0.000
2          C1-N2-C3-N4 57°; N2-C3-N4-C5 78°; C3-N4-C6-C7 73°; N4 on C6 equatorial; C10 on C9 equatorial; C13 on C14 axial; C8 on C9 axial; C15 on C14 equatorial      0.006
3          C1-N2-C3-N4 -176°; N2-C3-N4-C5 -70°; C3-N4-C6-C7 169°; N4 on C6 equatorial; C10 on C9 equatorial; C13 on C14 axial; C8 on C9 axial; C15 on C14 equatorial  0.012
4          C1-N2-C3-N4 -180°; N2-C3-N4-C5 -68°; C3-N4-C6-C7 -88°; N4 on C6 equatorial; C10 on C9 equatorial; C13 on C14 axial; C8 on C9 axial; C15 on C14 equatorial  0.047
5          C1-N2-C3-N4 100°; N2-C3-N4-C5 169°; C3-N4-C6-C7 -70°; N4 on C6 equatorial; C10 on C9 equatorial; C13 on C14 axial; C8 on C9 axial; C15 on C14 equatorial   0.100

O=C(CC(F)(F)F)c1ccc([N+](=O)[O-])cn1

conformer  shape                                                                       relative energy (eV)
1          O1-C2-C3-C4 0°; C2-C3-C4-F5 -61°; O1-C2-C8-C9 0°; C10-C11-N12-O13 179°      0.000
2          O1-C2-C3-C4 -90°; C2-C3-C4-F5 -59°; O1-C2-C8-C9 11°; C10-C11-N12-O13 -177°  0.011

C=C[C@@H](CN)COC(C)=O

conformer  shape                                                                                        relative energy (eV)
1          C1-C2-C3-C4 113°; C2-C3-C4-N5 -66°; C3-C4-N5-H17 63°; C2-C3-C6-O7 176°; C3-C6-O7-C8 179°     0.000
2          C1-C2-C3-C4 110°; C2-C3-C4-N5 -67°; C3-C4-N5-H17 61°; C2-C3-C6-O7 -62°; C3-C6-O7-C8 179°     0.010
3          C1-C2-C3-C4 116°; C2-C3-C4-N5 180°; C3-C4-N5-H17 62°; C2-C3-C6-O7 56°; C3-C6-O7-C8 78°       0.012
4          C1-C2-C3-C4 109°; C2-C3-C4-N5 -64°; C3-C4-N5-H17 -63°; C2-C3-C6-O7 63°; C3-C6-O7-C8 -176°    0.018
5          C1-C2-C3-C4 116°; C2-C3-C4-N5 -177°; C3-C4-N5-H17 -169°; C2-C3-C6-O7 -61°; C3-C6-O7-C8 179°  0.022

COc1ccc([C@H]2CC[C@@H](C(=O)OC)CC2)cc1

conformer  shape                                                                                                                 relative energy (eV)
1          C1-O2-C3-C4 -1°; C5-C6-C7-C8 119°; C9-C10-C11-O12 0°; C10-C11-O13-C14 179°; C6 on C7 equatorial; C11 on C10 axial     0.000
2          C1-O2-C3-C4 -1°; C5-C6-C7-C8 -66°; C9-C10-C11-O12 131°; C10-C11-O13-C14 -179°; C6 on C7 equatorial; C11 on C10 axial  0.002
3          C1-O2-C3-C4 -1°; C5-C6-C7-C8 115°; C9-C10-C11-O12 88°; C10-C11-O13-C14 176°                                           0.236
4          C1-O2-C3-C4 -179°; C5-C6-C7-C8 113°; C9-C10-C11-O12 104°; C10-C11-O13-C14 177°                                        0.249

FCCBC(F)(F)F

conformer  shape                                                   relative energy (eV)
1          F1-C2-C3-B4 180°; C2-C3-B4-C5 180°; C3-B4-C5-F6 -1°     0.000
2          F1-C2-C3-B4 -60°; C2-C3-B4-C5 169°; C3-B4-C5-F6 -16°    0.005
3          F1-C2-C3-B4 180°; C2-C3-B4-C5 0°; C3-B4-C5-F6 180°      0.025
4          F1-C2-C3-B4 -179°; C2-C3-B4-C5 -180°; C3-B4-C5-F6 179°  0.026
5          F1-C2-C3-B4 52°; C2-C3-B4-C5 63°; C3-B4-C5-F6 3°        0.054

13
FCCBC(F)(F)F conformer 1, 0.000 eV
F 0.756 1.772 2.383
C 0.162 0.622 1.883
C 0.288 0.584 0.382
B -0.329 -0.649 -0.314
C -0.252 -0.782 -1.909
F 0.352 0.244 -2.531
F 0.423 -1.894 -2.257
F -1.486 -0.880 -2.438
H -0.881 0.633 2.196
H 0.660 -0.229 2.347
H -0.160 1.480 -0.065
H 1.342 0.643 0.083
H -0.874 -1.546 0.239

13
FCCBC(F)(F)F conformer 2, 0.005 eV
F -2.524 -0.265 -0.037
C -1.715 0.430 -0.928
C -0.289 -0.031 -0.746
B 0.294 0.195 0.670
C 1.692 -0.477 1.075
F 2.098 -1.467 0.263
F 2.646 0.480 1.022
F 1.698 -0.976 2.320
H -1.826 1.491 -0.707
H -2.092 0.230 -1.929
H -0.171 -1.070 -1.060
H 0.368 0.538 -1.423
H -0.179 0.922 1.479

13
FCCBC(F)(F)F conformer 3, 0.025 eV
F -2.219 -1.014 1.476
C -1.104 -0.302 1.050
C -0.683 -0.809 -0.309
B 0.543 -0.178 -1.015
C 1.385 1.012 -0.342
F 2.418 1.452 -1.070
F 1.889 0.626 0.850
F 0.594 2.081 -0.108
H -0.323 -0.445 1.795
H -1.379 0.750 1.022
H -0.493 -1.888 -0.259
H -1.522 -0.727 -1.010
H 0.896 -0.559 -2.081

13
FCCBC(F)(F)F conformer 4, 0.026 eV
F -1.950 2.341 0.011
C -1.724 0.972 0.023
C -0.243 0.691 0.000
B 0.149 -0.806 -0.001
C 1.713 -1.169 -0.013
F 1.983 -2.481 0.015
F 2.345 -0.623 1.045
F 2.302 -0.678 -1.123
H -2.223 0.552 -0.850
H -2.193 0.573 0.922
H 0.216 1.158 -0.880
H 0.249 1.176 0.852
H -0.625 -1.706 -0.002